Tautomeric equilibria, computed (isolated molecules, 298.15 K, ±0.018 eV)

tautomer A,tautomer B,ΔH (A to B) (eV),ΔG (A to B) (eV),B at equilibrium (%)
NCc1ccccc1S,NCC1=CC=CCC1=S,1.114,1.081,<1